## Calculated conformers (gas phase, atoms numbered as in the SMILES, hydrogens last, from a machine-learned potential, ±0.1 kcal/mol)

### CO[C@H]1CN[C@H](C(=O)Cc2c[nH]cn2)NC1

conformer,shape,energy above the lowest (kcal/mol)
1,C1-O2-C3-C4 165°; N5-C6-C7-O8 -47°; C6-C7-C9-C10 171°; C7-C9-C10-C11 8°; O2 on C3 equatorial; C7 on C6 equatorial,0.00
2,C1-O2-C3-C4 167°; N5-C6-C7-O8 85°; C6-C7-C9-C10 65°; C7-C9-C10-C11 101°; O2 on C3 equatorial; C7 on C6 equatorial; hydrogen bond N15-H···N14 2.27 Å,0.55
3,C1-O2-C3-C4 74°; N5-C6-C7-O8 85°; C6-C7-C9-C10 66°; C7-C9-C10-C11 103°; O2 on C3 equatorial; C7 on C6 equatorial; hydrogen bond N15-H···N14 2.29 Å,0.63
4,C1-O2-C3-C4 168°; N5-C6-C7-O8 -100°; C6-C7-C9-C10 42°; C7-C9-C10-C11 -117°; O2 on C3 equatorial; C7 on C6 equatorial,0.67
5,C1-O2-C3-C4 76°; N5-C6-C7-O8 -97°; C6-C7-C9-C10 50°; C7-C9-C10-C11 -119°; O2 on C3 equatorial; C7 on C6 equatorial,0.92

### c1ccc(-c2cc3cccc(C4CC4)c3[nH]2)cc1

conformer,shape,energy above the lowest (kcal/mol)
1,C3-C4-C5-C6 -26°; C10-C11-C12-C13 43°,0.00
2,C3-C4-C5-C6 24°; C10-C11-C12-C13 46°,0.08
3,C3-C4-C5-C6 -154°; C10-C11-C12-C13 145°,1.71

### O=C(O)c1c[nH]c(C(=O)CCl)n1

conformer,shape,energy above the lowest (kcal/mol)
1,O1-C2-O3-H13 -180°; O1-C2-C4-C5 0°; N6-C7-C8-O9 0°; C7-C8-C10-Cl11 -180°; hydrogen bond O3-H···N12 2.14 Å,0.00
2,O1-C2-O3-H13 179°; O1-C2-C4-C5 -1°; N6-C7-C8-O9 5°; C7-C8-C10-Cl11 79°; hydrogen bond O3-H···N12 2.13 Å,0.12

17
O=C(O)c1c[nH]c(C(=O)CCl)n1 conformer 1, 0.00 kcal/mol
O -3.849 -0.763 0.077
C -2.728 -0.954 -0.307
O -2.423 -1.905 -1.202
C -1.565 -0.171 0.157
C -1.556 0.861 1.066
N -0.256 1.245 1.153
C 0.467 0.455 0.316
C 1.924 0.628 0.182
O 2.492 1.478 0.827
C 2.591 -0.314 -0.794
Cl 4.328 -0.053 -0.888
N -0.301 -0.417 -0.305
H -1.467 -1.872 -1.354
H -2.351 1.319 1.623
H 0.142 1.975 1.720
H 2.154 -0.173 -1.781
H 2.399 -1.340 -0.489

17
O=C(O)c1c[nH]c(C(=O)CCl)n1 conformer 2, 0.12 kcal/mol
O -0.753 -1.938 -3.301
C -0.021 -1.538 -2.438
O 1.299 -1.770 -2.445
C -0.485 -0.752 -1.277
C -1.767 -0.337 -0.998
N -1.673 0.344 0.172
C -0.368 0.326 0.559
C 0.059 0.964 1.811
O -0.764 1.444 2.563
C 1.540 1.002 2.093
Cl 2.248 2.320 1.126
N 0.378 -0.335 -0.302
H 1.678 -1.347 -1.661
H -2.688 -0.478 -1.533
H -2.408 0.790 0.695
H 2.027 0.079 1.795
H 1.699 1.226 3.141

### C[C@@H]1CC[C@@H]1C(=O)N[C@@H]1CCC[C@@](C#N)(C(F)(F)S)C1

conformer,shape,energy above the lowest (kcal/mol)
1,C4-C5-C6-O7 -13°; C5-C6-N8-C9 172°; C6-N8-C9-C10 -77°; C12-C13-C16-F17 57°; C13-C16-S19-H38 173°; N8 on C9 axial; C14 on C13 axial; C16 on C13 equatorial,0.00
2,C4-C5-C6-O7 -16°; C5-C6-N8-C9 -176°; C6-N8-C9-C10 -163°; C12-C13-C16-F17 177°; C13-C16-S19-H38 179°; N8 on C9 axial; C14 on C13 axial; C16 on C13 equatorial,0.58
3,C4-C5-C6-O7 -20°; C5-C6-N8-C9 173°; C6-N8-C9-C10 -79°; C12-C13-C16-F17 65°; C13-C16-S19-H38 61°; N8 on C9 equatorial; C14 on C13 equatorial; C16 on C13 axial,2.79
4,C4-C5-C6-O7 -13°; C5-C6-N8-C9 172°; C6-N8-C9-C10 -78°; C12-C13-C16-F17 -52°; C13-C16-S19-H38 61°; N8 on C9 equatorial; C14 on C13 equatorial; C16 on C13 axial,3.11

### C[C@@H]1CC[C@@H]1C(=O)N[C@H]1CCC[C@@](C#N)(C(F)(F)S)C1

conformer,shape,energy above the lowest (kcal/mol)
1,C4-C5-C6-O7 -14°; C5-C6-N8-C9 176°; C6-N8-C9-C10 80°; C12-C13-C16-F17 63°; C13-C16-S19-H38 59°; N8 on C9 equatorial; C14 on C13 axial; C16 on C13 equatorial,0.00
2,C4-C5-C6-O7 -12°; C5-C6-N8-C9 179°; C6-N8-C9-C10 84°; C12-C13-C16-F17 174°; C13-C16-S19-H38 -60°; N8 on C9 equatorial; C14 on C13 axial; C16 on C13 equatorial,0.03
3,C4-C5-C6-O7 -24°; C5-C6-N8-C9 175°; C6-N8-C9-C10 160°; C12-C13-C16-F17 176°; C13-C16-S19-H38 179°; N8 on C9 equatorial; C14 on C13 axial; C16 on C13 equatorial,0.35
4,C4-C5-C6-O7 -25°; C5-C6-N8-C9 174°; C6-N8-C9-C10 162°; C12-C13-C16-F17 -176°; C13-C16-S19-H38 -179°; N8 on C9 equatorial; C14 on C13 axial; C16 on C13 equatorial,0.69
5,C4-C5-C6-O7 -158°; C5-C6-N8-C9 -178°; C6-N8-C9-C10 81°; C12-C13-C16-F17 58°; C13-C16-S19-H38 176°; N8 on C9 equatorial; C14 on C13 axial; C16 on C13 equatorial,1.47

### C[C@@H]1CC[C@@H]1C(=O)N[C@H]1CCC[C@](C#N)(C(F)(F)S)C1

conformer,shape,energy above the lowest (kcal/mol)
1,C4-C5-C6-O7 -16°; C5-C6-N8-C9 177°; C6-N8-C9-C10 81°; C12-C13-C16-F17 58°; C13-C16-S19-H38 76°; N8 on C9 axial; C14 on C13 axial; C16 on C13 equatorial,0.00
2,C4-C5-C6-O7 -161°; C5-C6-N8-C9 168°; C6-N8-C9-C10 166°; C12-C13-C16-F17 -63°; C13-C16-S19-H38 -78°; N8 on C9 axial; C14 on C13 axial; C16 on C13 equatorial,0.62
3,C4-C5-C6-O7 -14°; C5-C6-N8-C9 172°; C6-N8-C9-C10 162°; C12-C13-C16-F17 -64°; C13-C16-S19-H38 -65°; N8 on C9 equatorial; C14 on C13 equatorial; C16 on C13 axial,1.57
4,C4-C5-C6-O7 -22°; C5-C6-N8-C9 179°; C6-N8-C9-C10 85°; C12-C13-C16-F17 -62°; C13-C16-S19-H38 61°; N8 on C9 equatorial; C14 on C13 equatorial; C16 on C13 axial,1.96
5,C4-C5-C6-O7 -162°; C5-C6-N8-C9 179°; C6-N8-C9-C10 162°; C12-C13-C16-F17 56°; C13-C16-S19-H38 -176°; N8 on C9 equatorial; C14 on C13 equatorial; C16 on C13 axial,3.36